Electron affinities of radicals (calculated, isolated molecules, 298.15 K, from a machine-learned potential, ±1.9 kJ/mol):

| radical | anion | electron affinity (kJ/mol) |
| --- | --- | --- |
| [S]c1ccc(Cl)nn1 | [S-]c1ccc(Cl)nn1 | 302 |
| [S]c1ccc(Br)nn1 | [S-]c1ccc(Br)nn1 | 306 |